Computed bond dissociation enthalpies of CC(C)(C)c1ccc(C(N)=O)nn1 (isolated molecules, 298.15 K, from a machine-learned potential, ±0.6 kcal/mol):

{"bond": "N-H", "radicals_formed": "CC(C)(C)c1ccc(C([NH])=O)nn1 + hydrogen atom, [H]", "bond_dissociation_enthalpy_kcal_per_mol": 116.7}
{"bond": "C-H", "radicals_formed": "CC(C)(C)c1c[c]c(C(N)=O)nn1 + hydrogen atom, [H]", "bond_dissociation_enthalpy_kcal_per_mol": 113.9}
{"bond": "C-H", "radicals_formed": "CC(C)(C)c1[c]cc(C(N)=O)nn1 + hydrogen atom, [H]", "bond_dissociation_enthalpy_kcal_per_mol": 110.6}
{"bond": "C-N", "radicals_formed": "CC(C)(C)c1ccc([C]=O)nn1 + amino radical, [NH2]", "bond_dissociation_enthalpy_kcal_per_mol": 105.9}
{"bond": "C-H", "radicals_formed": "[CH2]C(C)(C)c1ccc(C(N)=O)nn1 + hydrogen atom, [H]", "bond_dissociation_enthalpy_kcal_per_mol": 102.4}
{"bond": "C-C", "radicals_formed": "CC(C)(C)c1cc[c]nn1 + N[C]=O", "bond_dissociation_enthalpy_kcal_per_mol": 101.9}
{"bond": "C-C", "radicals_formed": "tert-butyl radical, C[C](C)C + NC(=O)c1cc[c]nn1", "bond_dissociation_enthalpy_kcal_per_mol": 98.6}
{"bond": "C-C", "radicals_formed": "methyl radical, [CH3] + C[C](C)c1ccc(C(N)=O)nn1", "bond_dissociation_enthalpy_kcal_per_mol": 75.7}